Bonds broken and formed (calculated, gas phase, 298.15 K, bond dissociation enthalpies in kcal/mol, ±0.6 kcal/mol):

C#Cc1ccc2c(F)c[nH]c2c1 + chlorine (ClCl) → C#Cc1cc2[nH]cc(F)c2cc1Cl + hydrogen chloride (Cl): ΔH -27.6 kcal/mol
  broken: C-H in C#Cc1ccc2c(F)c[nH]c2c1 114.5, Cl-Cl in chlorine (ClCl) 57.8
  formed: C-Cl in C#Cc1cc2[nH]cc(F)c2cc1Cl 96.9, H-Cl in hydrogen chloride (Cl) 103.0

COc1ccc2cc(CO)oc2c1 + chlorine (ClCl) → OCc1cc2ccc(OCCl)cc2o1 + hydrogen chloride (Cl): ΔH -30.1 kcal/mol
  broken: C-H in COc1ccc2cc(CO)oc2c1 97.6, Cl-Cl in chlorine (ClCl) 57.8
  formed: C-Cl in OCc1cc2ccc(OCCl)cc2o1 82.5, H-Cl in hydrogen chloride (Cl) 103.0